Heats of reaction (calculated, isolated molecules, 298.15 K, ±3 kJ/mol)

reaction	type	ΔH (kJ/mol)
CN(C)c1ccc(Cl)cn1 + chlorine, ClCl ⇌ CN(C)c1cc(Cl)c(Cl)cn1 + hydrogen chloride, Cl	chlorination of the aromatic ring	-117